Deprotonation enthalpies, computed (isolated molecules, 298.15 K, ±0.4 kcal/mol)

[SiH3]c1cc[nH]n1

ion formed,atom,deprotonation enthalpy (kcal/mol)
[SiH3]c1cc[n-]n1,N,347.0

C=CCNC(=O)C(C)N

ion formed,atom,deprotonation enthalpy (kcal/mol)
C=CC[N-]C(=O)C(C)N,N,355.0
C=CCNC(=O)[C-](C)N,C,376.6
C=CCNC(=O)C(C)[NH-],N,377.9